Calculated electron affinities of radicals (gas phase, 298.15 K, ±0.02 eV)

| radical | anion | electron affinity (eV) |
| --- | --- | --- |
| CC#CC(=O)[CH]C(=O)c1ccc(F)cc1 | CC#CC(=O)[CH-]C(=O)c1ccc(F)cc1 | 3.145 |
| OB(O)NC(=S)[N]c1ccncc1 | OB(O)NC(=S)[N-]c1ccncc1 | 3.597 |
| OB(O)[N]C(=S)Nc1ccncc1 | OB(O)[N-]C(=S)Nc1ccncc1 | 3.789 |
| [O]B(O)NC(=S)Nc1ccncc1 | [O-]B(O)NC(=S)Nc1ccncc1 | 4.101 |